Calculated conformers of CN(CC(C)(C)C)C(=O)CB(O)O (isolated molecules, atoms numbered as in the SMILES, hydrogens last, from a machine-learned potential, ±0.4 kJ/mol)

conformer	shape	ΔE (kJ/mol)
1	C1-N2-C3-C4 -94°; N2-C3-C4-C5 179°; C1-N2-C8-O9 -174°; N2-C8-C10-B11 -174°; C8-C10-B11-O12 -4°; hydrogen bond O12-H···O9 1.77 Å	0.00
2	C1-N2-C3-C4 89°; N2-C3-C4-C5 180°; C1-N2-C8-O9 174°; N2-C8-C10-B11 -162°; C8-C10-B11-O12 -12°; hydrogen bond O12-H···O9 1.79 Å	14.51
3	C1-N2-C3-C4 -90°; N2-C3-C4-C5 -180°; C1-N2-C8-O9 -173°; N2-C8-C10-B11 142°; C8-C10-B11-O12 -159°; hydrogen bond O13-H···O9 1.83 Å	15.12